## Vibrations (computed, isolated molecules, harmonic)

### COC(=O)[C@]12C[C@@]1(NC(=O)N1CCC[C@@H]1CCO)CCCCS2, C16H26N2O4S

Harmonic vibrations (cm^-1): 25, 41, 52, 70, 72, 88, 99, 114, 131, 144, 156, 160, 171, 193, 200, 205, 228, 233, 263, 269, 274, 297, 314, 343, 381, 401, 408, 418, 441, 458, 482, 495, 511, 537, 546, 601, 628, 677, 690, 703, 756, 769, 778, 793, 810, 825, 856, 860, 864, 889, 900, 904, 922, 928, 945, 957, 973, 995, 1006, 1018, 1023, 1051, 1056, 1070, 1088, 1098, 1119, 1121, 1142, 1151, 1159, 1175, 1187, 1194, 1211, 1218, 1227, 1230, 1246, 1259, 1276, 1290, 1292, 1298, 1318, 1326, 1335, 1340, 1357, 1358, 1365, 1376, 1394, 1398, 1404, 1414, 1415, 1437, 1459, 1472, 1474, 1478, 1481, 1482, 1494, 1497, 1497, 1498, 1507, 1507, 1509, 1540, 1587, 1704, 1746, 3005, 3012, 3018, 3028, 3039, 3051, 3053, 3058, 3065, 3068, 3070, 3078, 3080, 3086, 3103, 3104, 3118, 3122, 3129, 3134, 3137, 3160, 3181, 3236, 3628, 3643
Zero-point energy: 11.470 eV
Entropy at 298.15 K (vibrations below 60 cm^-1 counted as 60): 657.5 J/(mol K)
Rotational constants (GHz): 0.410, 0.183, 0.178

### COC(=O)[C@]12C[C@H]1[C@H](C(=O)Cc1cncc(Cl)n1)CS2, C13H13ClN2O3S

Harmonic vibrations (cm^-1): 26, 29, 56, 67, 82, 95, 112, 129, 139, 168, 180, 200, 206, 263, 297, 314, 337, 368, 377, 394, 408, 440, 445, 461, 507, 536, 559, 602, 636, 675, 710, 734, 753, 762, 766, 839, 855, 892, 902, 908, 921, 947, 960, 966, 986, 1000, 1026, 1027, 1070, 1088, 1102, 1112, 1166, 1172, 1174, 1188, 1196, 1211, 1228, 1235, 1251, 1255, 1281, 1287, 1315, 1324, 1349, 1410, 1430, 1462, 1471, 1476, 1480, 1491, 1496, 1509, 1569, 1609, 1767, 1772, 3019, 3063, 3070, 3085, 3123, 3144, 3150, 3157, 3184, 3191, 3194, 3200, 3242
Zero-point energy: 6.747 eV
Entropy at 298.15 K (vibrations below 60 cm^-1 counted as 60): 580.8 J/(mol K)
Rotational constants (GHz): 0.441, 0.256, 0.208

### COC(=O)[C@]12C[C@H]1[C@@H](C(=O)Cc1cncc(Cl)n1)CS2, C13H13ClN2O3S

Harmonic vibrations (cm^-1): 19, 22, 27, 41, 69, 86, 96, 123, 151, 159, 175, 188, 216, 225, 268, 309, 324, 340, 388, 392, 403, 434, 442, 463, 499, 549, 572, 589, 634, 672, 729, 758, 762, 766, 799, 817, 877, 896, 903, 913, 925, 933, 953, 962, 981, 1008, 1018, 1028, 1069, 1084, 1093, 1114, 1168, 1172, 1181, 1186, 1196, 1209, 1228, 1230, 1240, 1261, 1273, 1315, 1322, 1332, 1377, 1400, 1431, 1460, 1467, 1476, 1481, 1497, 1504, 1508, 1568, 1608, 1767, 1777, 3062, 3068, 3070, 3084, 3136, 3139, 3148, 3152, 3185, 3186, 3188, 3207, 3246
Zero-point energy: 6.743 eV
Entropy at 298.15 K (vibrations below 60 cm^-1 counted as 60): 590.6 J/(mol K)
Rotational constants (GHz): 0.355, 0.229, 0.168

### COC(=O)[C@]12C[C@H]1[C@@H]([C@H](O)[C@H]1N[C@@H]3[C@H](CCC[C@H]3S)C[C@H]1N)CS2, C17H28N2O3S2

Harmonic vibrations (cm^-1): 26, 32, 39, 48, 82, 96, 109, 118, 129, 142, 154, 158, 181, 188, 204, 224, 239, 242, 264, 275, 296, 312, 312, 332, 341, 360, 376, 386, 399, 410, 424, 444, 469, 485, 526, 542, 548, 583, 590, 684, 723, 731, 750, 766, 772, 786, 812, 829, 851, 857, 871, 882, 898, 904, 907, 917, 930, 934, 947, 953, 975, 993, 1003, 1020, 1024, 1045, 1064, 1068, 1080, 1091, 1094, 1112, 1116, 1131, 1137, 1148, 1163, 1176, 1179, 1186, 1188, 1190, 1202, 1227, 1235, 1239, 1244, 1253, 1269, 1280, 1288, 1296, 1310, 1313, 1322, 1333, 1350, 1352, 1367, 1374, 1374, 1382, 1384, 1386, 1401, 1404, 1411, 1416, 1425, 1455, 1476, 1481, 1482, 1488, 1493, 1496, 1501, 1502, 1503, 1508, 1659, 1774, 2686, 2878, 2927, 2958, 3000, 3007, 3012, 3017, 3027, 3028, 3041, 3048, 3059, 3067, 3070, 3080, 3081, 3094, 3136, 3146, 3149, 3162, 3182, 3246, 3492, 3502, 3592, 3659
Zero-point energy: 12.149 eV
Entropy at 298.15 K (vibrations below 60 cm^-1 counted as 60): 672.7 J/(mol K)
Rotational constants (GHz): 0.335, 0.126, 0.099

### COC(=O)[C@]12C[C@H]1[C@@H]([C@H](O)[C@@H]1N[C@@H]3[C@H](CCC[C@@H]3S)C[C@H]1N)CS2, C17H28N2O3S2

Harmonic vibrations (cm^-1): 19, 32, 39, 57, 62, 85, 100, 110, 119, 144, 158, 166, 170, 179, 186, 187, 215, 243, 261, 266, 272, 293, 301, 329, 338, 351, 356, 376, 385, 396, 438, 443, 463, 471, 528, 542, 555, 575, 586, 616, 670, 682, 755, 759, 762, 778, 805, 812, 845, 854, 856, 872, 881, 901, 908, 916, 928, 937, 950, 962, 980, 999, 1006, 1017, 1032, 1049, 1065, 1069, 1074, 1078, 1081, 1102, 1106, 1111, 1128, 1130, 1157, 1166, 1173, 1182, 1186, 1198, 1210, 1218, 1227, 1230, 1236, 1244, 1252, 1268, 1269, 1287, 1310, 1314, 1327, 1335, 1338, 1345, 1362, 1372, 1379, 1383, 1388, 1392, 1403, 1405, 1406, 1415, 1417, 1423, 1479, 1482, 1484, 1489, 1495, 1495, 1503, 1505, 1508, 1510, 1656, 1786, 2710, 2952, 2972, 2999, 3000, 3014, 3020, 3031, 3035, 3036, 3053, 3064, 3064, 3069, 3076, 3083, 3085, 3092, 3130, 3146, 3153, 3177, 3194, 3249, 3478, 3495, 3582, 3857
Zero-point energy: 12.132 eV
Entropy at 298.15 K (vibrations below 60 cm^-1 counted as 60): 685.4 J/(mol K)
Rotational constants (GHz): 0.314, 0.117, 0.106

### COC(=O)[C@]12C[C@H]1[C@@H]([C@@H](O)[C@H]1N[C@H]3[C@@H](CCC[C@H]3S)C[C@H]1N)CS2, C17H28N2O3S2

Harmonic vibrations (cm^-1): 24, 33, 39, 47, 73, 88, 101, 110, 128, 151, 156, 172, 182, 189, 201, 223, 233, 256, 258, 273, 306, 314, 331, 345, 358, 370, 386, 390, 397, 421, 432, 456, 462, 513, 542, 556, 559, 593, 604, 661, 684, 701, 753, 756, 761, 764, 791, 826, 853, 863, 871, 883, 895, 906, 917, 920, 923, 935, 939, 973, 986, 1011, 1012, 1028, 1031, 1055, 1059, 1067, 1076, 1085, 1096, 1104, 1115, 1123, 1134, 1141, 1149, 1167, 1175, 1184, 1186, 1189, 1212, 1221, 1227, 1233, 1245, 1256, 1275, 1290, 1294, 1306, 1311, 1317, 1327, 1340, 1346, 1349, 1361, 1368, 1377, 1380, 1384, 1398, 1402, 1409, 1411, 1415, 1431, 1477, 1479, 1481, 1485, 1490, 1496, 1496, 1499, 1503, 1506, 1508, 1653, 1774, 2692, 2903, 2990, 3005, 3006, 3014, 3016, 3030, 3033, 3035, 3040, 3042, 3060, 3066, 3069, 3072, 3076, 3091, 3127, 3148, 3154, 3175, 3182, 3253, 3492, 3529, 3576, 3604
Zero-point energy: 12.165 eV
Entropy at 298.15 K (vibrations below 60 cm^-1 counted as 60): 673.0 J/(mol K)
Rotational constants (GHz): 0.318, 0.111, 0.097